Bonds broken and formed (computed, gas phase, 298.15 K, bond dissociation enthalpies in kJ/mol, machine-learned potential, ±2 kJ/mol)

C#CCCCCCS + hydrogen bromide, Br -> C#CCCCCBr + methanethiol, CS; broken C-C in C#CCCCCCS 348.0, Br-H in hydrogen bromide, Br 364.7; formed C-Br in C#CCCCCBr 300.3, C-H in methanethiol, CS 396.7; ΔH 712.7 - 697.0 = 15.7 kJ/mol